Computed reaction enthalpies from bond strengths (isolated molecules, 298.15 K, bond dissociation enthalpies in kJ/mol, from a machine-learned potential, ±2 kJ/mol)

CC(=O)CC(N)=O + hydrogen chloride, Cl → NC(=O)Cl + acetone, CC(C)=O
Broken: C-C in CC(=O)CC(N)=O 345.4, Cl-H in hydrogen chloride, Cl 431.1
Formed: C-Cl in NC(=O)Cl 353.2, C-H in acetone, CC(C)=O 403.2
ΔH = 776.5 - 756.4 = 20.1 kJ/mol

CC(=O)CCC(=O)c1ccc(C#N)cc1 + chlorine, ClCl → CC(=O)CCC(=O)c1ccc(C#N)c(Cl)c1 + hydrogen chloride, Cl
Broken: C-H in CC(=O)CCC(=O)c1ccc(C#N)cc1 479.2, Cl-Cl in chlorine, ClCl 242.0
Formed: C-Cl in CC(=O)CCC(=O)c1ccc(C#N)c(Cl)c1 402.8, H-Cl in hydrogen chloride, Cl 431.1
ΔH = 721.2 - 833.9 = -112.7 kJ/mol

CC(=O)CCC(=O)c1ccccc1 + hydrogen chloride, Cl → chlorobenzene, Clc1ccccc1 + CC(=O)CCC=O
Broken: C-C in CC(=O)CCC(=O)c1ccccc1 415.2, Cl-H in hydrogen chloride, Cl 431.1
Formed: C-Cl in chlorobenzene, Clc1ccccc1 405.4, C-H in CC(=O)CCC=O 377.7
ΔH = 846.3 - 783.1 = 63.2 kJ/mol

CC(=O)CCl + chloromethane, CCl → CCC(=O)CCl + hydrogen chloride, Cl
Broken: C-H in CC(=O)CCl 401.0, C-Cl in chloromethane, CCl 349.7
Formed: C-C in CCC(=O)CCl 351.7, H-Cl in hydrogen chloride, Cl 431.1
ΔH = 750.7 - 782.8 = -32.1 kJ/mol

CC(=O)CF + hydrogen bromide, Br → CC(=O)CBr + hydrogen fluoride, F
Broken: C-F in CC(=O)CF 438.0, Br-H in hydrogen bromide, Br 364.7
Formed: C-Br in CC(=O)CBr 261.6, F-H in hydrogen fluoride, F 570.3
ΔH = 802.7 - 831.9 = -29.2 kJ/mol

CC(=O)Cc1ccc(C#N)cc1 + hydrogen, [H][H] → (2-oxopropyl)benzene, CC(=O)Cc1ccccc1 + hydrogen cyanide, C#N
Broken: C-C in CC(=O)Cc1ccc(C#N)cc1 559.8, H-H in hydrogen, [H][H] 435.4
Formed: C-H in (2-oxopropyl)benzene, CC(=O)Cc1ccccc1 472.3, C-H in hydrogen cyanide, C#N 528.3
ΔH = 995.2 - 1000.6 = -5.4 kJ/mol